## Electron affinities of radicals, computed (gas phase, 298.15 K, from a machine-learned potential, ±0.02 eV)

| radical | anion | electron affinity (eV) |
| --- | --- | --- |
| [CH2]C(=O)Oc1cocc1[N+](=O)[O-] | [CH2-]C(=O)Oc1cocc1[N+](=O)[O-] | 2.509 |